Calculated vibrations (gas phase, harmonic):

**COC(=O)C/C=C\F, C5H7FO2**

Harmonic vibrations (cm^-1): 34, 37, 137, 155, 182, 219, 314, 412, 458, 588, 646, 745, 774, 919, 927, 965, 990, 1049, 1129, 1186, 1205, 1223, 1243, 1266, 1367, 1426, 1465, 1481, 1497, 1509, 1736, 1800, 3039, 3067, 3126, 3149, 3182, 3213, 3240
Zero-point energy: 73.0 kcal/mol
Entropy at 298.15 K (vibrations below 60 cm^-1 counted as 60): 388.5 J/(mol K)
Rotational constants (GHz): 5.758, 0.894, 0.809

**COC(=O)C/C=C/N, C5H9NO2**

Harmonic vibrations (cm^-1): 27, 64, 135, 150, 171, 257, 277, 334, 358, 380, 573, 587, 666, 711, 808, 907, 939, 965, 1028, 1067, 1149, 1182, 1186, 1218, 1239, 1261, 1337, 1355, 1411, 1462, 1479, 1497, 1509, 1657, 1745, 1800, 3030, 3065, 3093, 3146, 3165, 3171, 3178, 3558, 3662
Zero-point energy: 88.6 kcal/mol
Entropy at 298.15 K (vibrations below 60 cm^-1 counted as 60): 397.2 J/(mol K)
Rotational constants (GHz): 7.303, 0.804, 0.761

**COC(=O)C/C=C\N, C5H9NO2**

Harmonic vibrations (cm^-1): 46, 111, 133, 165, 208, 254, 302, 382, 424, 501, 624, 645, 675, 710, 810, 881, 932, 955, 1012, 1059, 1101, 1172, 1186, 1219, 1235, 1297, 1330, 1359, 1430, 1476, 1486, 1497, 1508, 1674, 1716, 1768, 3053, 3067, 3137, 3150, 3181, 3184, 3221, 3535, 3677
Zero-point energy: 89.3 kcal/mol
Entropy at 298.15 K (vibrations below 60 cm^-1 counted as 60): 384.8 J/(mol K)
Rotational constants (GHz): 4.169, 1.248, 1.099

**COC(=O)C/C=C\NC(C)=O, C7H11NO3**

Harmonic vibrations (cm^-1): 32, 33, 66, 81, 113, 142, 160, 167, 209, 279, 308, 417, 422, 484, 591, 601, 635, 646, 696, 733, 816, 888, 936, 968, 982, 1009, 1035, 1060, 1062, 1153, 1186, 1207, 1223, 1266, 1296, 1305, 1365, 1402, 1410, 1477, 1481, 1488, 1497, 1498, 1507, 1553, 1712, 1764, 1768, 3057, 3057, 3070, 3137, 3142, 3154, 3157, 3186, 3210, 3228, 3546
Zero-point energy: 113.0 kcal/mol
Entropy at 298.15 K (vibrations below 60 cm^-1 counted as 60): 464.4 J/(mol K)
Rotational constants (GHz): 2.147, 0.546, 0.474

**COC(=O)C/C=C/O[N+](=O)[O-], C5H7NO5**

Harmonic vibrations (cm^-1): 24, 29, 57, 89, 137, 150, 163, 191, 275, 296, 373, 392, 505, 585, 644, 686, 712, 763, 832, 846, 914, 936, 969, 1029, 1117, 1132, 1186, 1205, 1223, 1248, 1295, 1311, 1351, 1399, 1462, 1481, 1497, 1509, 1720, 1732, 1801, 3042, 3069, 3109, 3152, 3184, 3205, 3222
Zero-point energy: 81.8 kcal/mol
Entropy at 298.15 K (vibrations below 60 cm^-1 counted as 60): 452.1 J/(mol K)
Rotational constants (GHz): 3.686, 0.353, 0.350